# Electron affinities of radicals, computed (gas phase, 298.15 K, ±2 kJ/mol)

radical: anion | electron affinity (kJ/mol)
C1=CC[N]C=C1: C1=CC[N-]C=C1 | 109.3
[CH2]S(=O)N1C=CC=CC1: [CH2-]S(=O)N1C=CC=CC1 | 212.6
[C]#CCN1C=CC=CC1: [C-]#CCN1C=CC=CC1 | 307.1